Computed positions (Å), relaxed molecules. Atoms in the order of the SMILES, hydrogens last

## C/N=C(/Br)CCO

C1: at (-1.761, -1.219, 0.036)
N2: at (-0.594, -1.424, -0.822)
C3: at (0.188, -0.467, -1.018)
Br4: at (1.719, -0.809, -2.141)
C5: at (0.175, 0.930, -0.470)
C6: at (1.223, 1.103, 0.625)
O7: at (1.012, 0.209, 1.703)
H8: at (-1.481, -0.810, 1.006)
H9: at (-2.249, -2.176, 0.179)
H10: at (-2.469, -0.540, -0.442)
H11: at (-0.811, 1.139, -0.059)
H12: at (0.374, 1.636, -1.277)
H13: at (1.141, 2.105, 1.039)
H14: at (2.225, 0.987, 0.207)
H15: at (1.307, -0.664, 1.433)

## Nc1ncccc1-c1cccs1

N1: at (-0.068, -0.862, 2.092)
C2: at (-0.952, -0.638, 1.058)
N3: at (-2.220, -0.967, 1.302)
C4: at (-3.129, -0.738, 0.352)
C5: at (-2.826, -0.189, -0.883)
C6: at (-1.502, 0.149, -1.132)
C7: at (-0.529, -0.062, -0.163)
C8: at (0.875, 0.280, -0.414)
C9: at (1.791, 0.878, 0.418)
C10: at (3.050, 1.092, -0.203)
C11: at (3.078, 0.648, -1.495)
S12: at (1.580, -0.034, -1.957)
H13: at (-0.428, -1.505, 2.776)
H14: at (0.891, -1.018, 1.829)
H15: at (-4.145, -1.019, 0.599)
H16: at (-3.597, -0.026, -1.619)
H17: at (-1.216, 0.592, -2.077)
H18: at (1.553, 1.182, 1.426)
H19: at (3.893, 1.558, 0.284)
H20: at (3.897, 0.681, -2.193)